Deprotonation enthalpies of COP(=O)(CC(=O)NC[N+](=O)[O-])OC, calculated (gas phase, 298.15 K, machine-learned potential, ±2 kJ/mol)

| ion formed | atom | deprotonation enthalpy (kJ/mol) |
| --- | --- | --- |
| COP(=O)([CH-]C(=O)NC[N+](=O)[O-])OC | C | 1417 |
| COP(=O)(CC(=O)[N-]C[N+](=O)[O-])OC | N | 1429 |
| COP(=O)(CC(=O)N[CH-][N+](=O)[O-])OC | C | 1435 |